# Electron affinities of radicals, calculated (isolated molecules, 298.15 K, ±0.02 eV)

{"radical": "N#C[C]1CC(S)CO1", "anion": "N#C[C-]1CC(S)CO1", "electron_affinity_ev": 1.314}
{"radical": "O=C(OCC1CC1)[C](O)S", "anion": "O=C(OCC1CC1)[C-](O)S", "electron_affinity_ev": 1.494}
{"radical": "C=C[CH]S(=O)(=O)NCBr", "anion": "C=C[CH-]S(=O)(=O)NCBr", "electron_affinity_ev": 2.357}
{"radical": "[CH2]C(=O)Oc1cc(C)cc(C(N)=O)c1", "anion": "[CH2-]C(=O)Oc1cc(C)cc(C(N)=O)c1", "electron_affinity_ev": 2.426}
{"radical": "O=C(OCC1CC1)C(O)[S]", "anion": "O=C(OCC1CC1)C(O)[S-]", "electron_affinity_ev": 2.727}
{"radical": "N#CC1CC([S])CO1", "anion": "N#CC1CC([S-])CO1", "electron_affinity_ev": 2.756}
{"radical": "CC(=O)Oc1cc(C)cc(C([NH])=O)c1", "anion": "CC(=O)Oc1cc(C)cc(C([NH-])=O)c1", "electron_affinity_ev": 3.190}
{"radical": "O=C(O)C1=CC(C2CC2)=N[N]1", "anion": "O=C(O)c1cc(C2CC2)n[n-]1", "electron_affinity_ev": 3.296}
{"radical": "[O]C(=O)c1cc(C2CC2)n[nH]1", "anion": "O=C([O-])c1cc(C2CC2)n[nH]1", "electron_affinity_ev": 4.015}